# Conformers (computed, gas phase, atoms numbered as in the SMILES, hydrogens last, ±0.4 kJ/mol)

## Fc1ccc(/C=C\[C@H]2C[C@@H]2[SiH3])cc1

| conformer | shape | relative energy (kJ/mol) |
| --- | --- | --- |
| 1 | C4-C5-C6-C7 147°; C6-C7-C8-C9 -114° | 0.00 |
| 2 | C4-C5-C6-C7 -32°; C6-C7-C8-C9 -118° | 0.11 |
| 3 | C4-C5-C6-C7 -150°; C6-C7-C8-C9 48° | 1.82 |

## Fc1ccc(/C=C/[C@H]2C[C@H]2c2ccncc2)cc1

| conformer | shape | relative energy (kJ/mol) |
| --- | --- | --- |
| 1 | C4-C5-C6-C7 -10°; C6-C7-C8-C9 150°; C9-C10-C11-C12 141° | 0.00 |
| 2 | C4-C5-C6-C7 -156°; C6-C7-C8-C9 29°; C9-C10-C11-C12 -169° | 2.54 |
| 3 | C4-C5-C6-C7 -155°; C6-C7-C8-C9 -118°; C9-C10-C11-C12 -164° | 6.54 |
| 4 | C4-C5-C6-C7 -26°; C6-C7-C8-C9 -25°; C9-C10-C11-C12 -40° | 7.30 |

## Fc1ccc(/C=C/[C@H]2C[C@@H]2c2ccncc2)cc1

| conformer | shape | relative energy (kJ/mol) |
| --- | --- | --- |
| 1 | C4-C5-C6-C7 12°; C6-C7-C8-C9 151°; C9-C10-C11-C12 -28° | 0.00 |
| 2 | C4-C5-C6-C7 177°; C6-C7-C8-C9 150°; C9-C10-C11-C12 152° | 0.00 |
| 3 | C4-C5-C6-C7 24°; C6-C7-C8-C9 154°; C9-C10-C11-C12 154° | 0.62 |
| 4 | C4-C5-C6-C7 15°; C6-C7-C8-C9 19°; C9-C10-C11-C12 150° | 3.45 |
| 5 | C4-C5-C6-C7 -14°; C6-C7-C8-C9 -27°; C9-C10-C11-C12 148° | 6.41 |

## N#C[C@H]1C[C@H]1/C=C\[C@H]1CO1

| conformer | shape | relative energy (kJ/mol) |
| --- | --- | --- |
| 1 | C4-C5-C6-C7 168°; C6-C7-C8-C9 -76° | 0.00 |
| 2 | C4-C5-C6-C7 -50°; C6-C7-C8-C9 142° | 1.33 |
| 3 | C4-C5-C6-C7 -63°; C6-C7-C8-C9 -94° | 5.42 |
| 4 | C4-C5-C6-C7 -72°; C6-C7-C8-C9 -92° | 5.43 |

## N#C[C@H]1C[C@H]1/C=C\[C@@H]1CO1

| conformer | shape | relative energy (kJ/mol) |
| --- | --- | --- |
| 1 | C4-C5-C6-C7 135°; C6-C7-C8-C9 -142° | 0.00 |
| 2 | C4-C5-C6-C7 -60°; C6-C7-C8-C9 -152° | 1.61 |
| 3 | C4-C5-C6-C7 132°; C6-C7-C8-C9 95° | 2.62 |

## N#C[C@H]1C[C@H]1/C=C/CCl

| conformer | shape | relative energy (kJ/mol) |
| --- | --- | --- |
| 1 | C4-C5-C6-C7 -22°; C6-C7-C8-Cl9 119° | 0.00 |
| 2 | C4-C5-C6-C7 -31°; C6-C7-C8-Cl9 -122° | 2.96 |